Molecules relaxed and distorted: calculated positions (bohr); atoms in the order of the SMILES, hydrogens last

CS(=O)(=O)[C@@H]1O[C@H]1C1CC1

0.2016 hartree higher:
atom  x (bohr)  y (bohr)  z (bohr)
C1    -4.934    -0.338    -3.703
S2    -4.398    0.076     -0.601
O3    -4.354    -3.370    0.099
O4    -6.013    0.953     0.936
C5    -1.274    0.479     -0.082
O6    0.593     -0.804    -1.515
C7    0.619     -1.095    1.185
C8    2.799     0.048     2.535
C9    4.244     2.180     1.357
C10   5.413     -0.404    1.517
H11   -4.829    1.657     -4.177
H12   -3.537    -1.436    -4.729
H13   -6.828    -1.061    -4.049
H14   -1.166    2.523     -0.031
H15   0.002     -2.950    1.790
H16   2.589     0.065     4.567
H17   4.947     3.639     2.595
H18   3.652     2.800     -0.495
H19   5.550     -1.458    -0.222
H20   6.919     -0.711    2.857

Relaxed:
atom  x (bohr)  y (bohr)  z (bohr)
C1    -4.934    -0.338    -3.703
S2    -4.388    -0.719    -0.440
O3    -4.354    -3.370    0.099
O4    -6.013    0.953     0.936
C5    -1.274    0.479     -0.082
O6    0.593     -0.804    -1.515
C7    0.619     -1.095    1.185
C8    2.799     0.048     2.535
C9    4.244     2.180     1.357
C10   5.413     -0.404    1.517
H11   -4.829    1.657     -4.177
H12   -3.537    -1.436    -4.729
H13   -6.828    -1.061    -4.049
H14   -1.166    2.523     -0.031
H15   0.002     -2.950    1.790
H16   2.589     0.065     4.567
H17   4.947     3.639     2.595
H18   3.652     2.800     -0.495
H19   5.550     -1.458    -0.222
H20   6.919     -0.711    2.857

C=CC(=O)OCc1ccncc1

0.0454 hartree higher:
atom  x (bohr)  y (bohr)  z (bohr)
C1    6.747     3.083     -1.547
C2    4.687     3.410     -0.027
C3    2.176     2.668     -1.034
O4    1.726     1.844     -3.002
O5    0.250     3.004     0.846
C6    -2.098    2.233     0.005
C7    -2.553    -0.566    0.466
C8    -2.524    -2.256    -1.656
C9    -3.006    -4.667    -1.291
N10   -3.058    -5.799    0.938
C11   -3.028    -4.230    3.127
C12   -2.710    -1.686    2.807
H13   8.678     3.756     -0.769
H14   6.541     2.415     -3.452
H15   4.644     4.090     1.820
H16   -3.392    3.307     1.409
H17   -2.373    2.815     -1.929
H18   -2.465    -1.498    -3.601
H19   -2.912    -6.124    -2.916
H20   -3.278    -5.231    4.895
H21   -2.631    -0.573    4.425

Relaxed:
atom  x (bohr)  y (bohr)  z (bohr)
C1    6.739     3.185     -1.470
C2    4.713     3.381     0.008
C3    2.198     2.620     -0.945
O4    1.751     1.828     -3.035
O5    0.422     2.944     0.853
C6    -2.096    2.206     0.137
C7    -2.459    -0.593    0.414
C8    -2.530    -2.185    -1.672
C9    -2.872    -4.764    -1.288
N10   -3.127    -5.822    0.988
C11   -3.044    -4.275    2.982
C12   -2.721    -1.678    2.796
H13   8.590     3.725     -0.809
H14   6.548     2.473     -3.375
H15   4.811     4.079     1.925
H16   -3.314    3.232     1.432
H17   -2.455    2.807     -1.795
H18   -2.289    -1.439    -3.557
H19   -2.934    -6.040    -2.882
H20   -3.256    -5.160    4.813
H21   -2.680    -0.524    4.480

CC#C/C=C/c1cccc([C@@H]2CO2)c1

Relaxed:
atom  x (bohr)  y (bohr)  z (bohr)
C1    -3.526    0.795     10.665
C2    -2.801    0.671     8.008
C3    -2.193    0.548     5.809
C4    -1.493    0.460     3.215
C5    -0.362    -1.556    2.158
C6    0.427     -1.781    -0.482
C7    1.327     -4.114    -1.339
C8    2.066     -4.436    -3.837
C9    1.935     -2.424    -5.514
C10   1.079     -0.073    -4.683
C11   1.044     2.098     -6.461
C12   2.279     4.496     -5.822
O13   -0.406    4.252     -5.734
C14   0.323     0.234     -2.189
H15   -1.891    1.197     11.847
H16   -4.338    -0.993    11.280
H17   -4.921    2.274     10.971
H18   -1.921    2.116     2.094
H19   0.000     -3.188    3.343
H20   1.421     -5.687    -0.036
H21   2.739     -6.256    -4.475
H22   2.506     -2.667    -7.464
H23   0.883     1.613     -8.445
H24   3.187     4.654     -3.995
H25   2.993     5.704     -7.308
H26   -0.360    2.070     -1.604

0.1857 hartree higher:
atom  x (bohr)  y (bohr)  z (bohr)
C1    -3.435    0.957     10.562
C2    -2.784    0.913     8.034
C3    -2.432    0.401     5.890
C4    -1.504    0.578     3.354
C5    -0.613    -1.567    2.146
C6    0.480     -1.526    -0.731
C7    1.181     -4.071    -1.427
C8    1.940     -4.448    -3.840
C9    1.767     -2.412    -5.738
C10   1.110     -0.172    -4.638
C11   0.828     1.911     -6.571
C12   2.205     4.681     -5.973
O13   -0.334    4.197     -5.979
C14   0.246     0.337     -2.050
H15   -2.053    1.039     12.018
H16   -4.290    -0.864    11.443
H17   -4.948    2.320     11.006
H18   -1.862    2.190     2.064
H19   -0.160    -2.996    3.378
H20   1.350     -5.651    -0.009
H21   2.578     -6.333    -4.524
H22   2.397     -2.703    -7.381
H23   1.090     1.601     -8.345
H24   3.180     4.430     -4.024
H25   2.918     5.794     -7.517
H26   -0.367    1.934     -1.702